Bonds broken and formed (calculated, isolated molecules, 298.15 K, bond dissociation enthalpies in kcal/mol, from a machine-learned potential, ±0.5 kcal/mol):

CC(=O)Oc1ccccc1 + S -> O=C(CS)Oc1ccccc1 + [H][H]
Broken: C-H in CC(=O)Oc1ccccc1 98.5, S-H in S 90.9
Formed: C-S in O=C(CS)Oc1ccccc1 69.1, H-H in [H][H] 104.1
ΔH = 189.4 - 173.2 = 16.2 kcal/mol

CC(=O)c1ccccc1 + ClCl -> CC(=O)c1ccc(Cl)cc1 + Cl
Broken: C-H in CC(=O)c1ccccc1 112.8, Cl-Cl in ClCl 57.8
Formed: C-Cl in CC(=O)c1ccc(Cl)cc1 96.9, H-Cl in Cl 103.0
ΔH = 170.6 - 199.9 = -29.3 kcal/mol